**Enthalpies of isomers (computed, gas phase, 298.15 K)**

**C16H24BrN3O2 (±0.3 kcal/mol)**

isomer: enthalpy above the lowest of these (kcal/mol)
C#C[C@@]1([C@@H](CN2CC[C@@H](C=C)C2)[N+](=O)[O-])C[C@H](Br)C[C@H]1NC: 0.0
C#C[C@@]1([C@@H](CN2CC[C@@H](C=C)C2)[N+](=O)[O-])C[C@@H](Br)C[C@H]1NC: 1.1
C#C[C@@]1([C@@H](CN2CC[C@H](C=C)C2)[N+](=O)[O-])C[C@@H](Br)C[C@@H]1NC: 1.4
C#C[C@@]1([C@@H](CN2CC[C@H](C=C)C2)[N+](=O)[O-])C[C@@H](Br)C[C@H]1NC: 2.3

**C11H14F3N3O (±0.3 kcal/mol)**

C#C[C@@H]1C[C@@](C#N)([C@H](N)OC(F)(F)F)C[C@H](C)N1: 0.0
C#C[C@@H]1C[C@@](C#N)([C@H](N)OC(F)(F)F)C[C@@H](C)N1: 1.5
C#C[C@@H]1C[C@](C#N)([C@@H](N)OC(F)(F)F)C[C@@H](C)N1: 1.5
C#C[C@@H]1C[C@@](C#N)([C@@H](N)OC(F)(F)F)C[C@H](C)N1: 4.8

**C18H25NO3S2 (±0.3 kcal/mol)**

COC(=O)[C@@](O)(C1CCCCC1)[C@@H]1CC[C@@H]2c3csnc3CS[C@H]21: 0.0
COC(=O)[C@@](O)(C1CCCCC1)[C@@H]1CC[C@H]2c3csnc3CS[C@@H]12: 2.7
COC(=O)[C@@](O)(C1CCCCC1)[C@@H]1CC[C@@H]2c3csnc3CS[C@@H]21: 6.0
COC(=O)[C@@](O)(C1CCCCC1)[C@@H]1CC[C@H]2c3csnc3CS[C@H]12: 8.7

**C10H13FN4O5S (±0.9 kcal/mol)**

NS(=O)(=O)C(=O)[C@@H]1CC[C@H](F)[C@@H](NC(=O)c2ncno2)C1: 0.0
O=CN(c1nc[nH]n1)S(=O)(=O)[C@@H]1CC[C@@]2(O)[C@@H](O)C[C@@]12F: 7.6

**C7H10O2 (±0.19 kcal/mol)**

C#C[C@@H]1CCO[C@H]1CO: 0.0
C#C[C@@H]1CCO[C@@H]1CO: 1.7

**C8H10O2 (±0.2 kcal/mol)**

C#CCC(=C)CO/C=C\O: 0.0
C#CCC(=C)CO/C=C/O: 4.4

**C9H18BrNO2 (±0.2 kcal/mol)**

OCC[C@@H]1C[C@H](Br)CC[C@H](NO)C1: 0.0
OCC[C@@H]1C[C@H](Br)CC[C@@H](NO)C1: 0.3
OCC[C@@H]1C[C@@H](Br)CC[C@H](NO)C1: 0.6
OCC[C@@H]1C[C@@H](Br)CC[C@@H](NO)C1: 1.0

**C5H8N2OS (±0.4 kcal/mol)**

CC(=O)NCSCC#N: 0.0
CSCNC(=O)CC#N: 1.4
C[S@@](=O)[C@H]1C[N@]1CC#N: 60.7